## Computed enthalpies of homolysis (isolated molecules, 298.15 K, some bonds left out, ±2 kJ/mol)

### CC(C)c1ccc2nc(C(C)C)[nH]c2c1

bond,radicals formed,enthalpy of homolysis (kJ/mol)
C-H,CC(C)c1c[c]c2nc(C(C)C)[nH]c2c1 + hydrogen atom ([H]),477
C-H,CC(C)c1[c]c2[nH]c(C(C)C)nc2cc1 + hydrogen atom ([H]),472
C-H,CC(C)c1[c]cc2nc(C(C)C)[nH]c2c1 + hydrogen atom ([H]),470
C-C,CC(C)c1ccc2n[c][nH]c2c1 + isopropyl radical (C[CH]C),449
C-H,[CH2]C(C)c1nc2ccc(C(C)C)cc2[nH]1 + hydrogen atom ([H]),425
C-H,[CH2]C(C)c1ccc2nc(C(C)C)[nH]c2c1 + hydrogen atom ([H]),425
C-C,isopropyl radical (C[CH]C) + CC(C)c1nc2cc[c]cc2[nH]1,422
N-H,CC(C)C1=Nc2ccc(C(C)C)cc2[N]1 + hydrogen atom ([H]),408
C-H,C[C](C)c1ccc2nc(C(C)C)[nH]c2c1 + hydrogen atom ([H]),363
C-H,C[C](C)c1nc2ccc(C(C)C)cc2[nH]1 + hydrogen atom ([H]),355
C-C,C[CH]c1nc2ccc(C(C)C)cc2[nH]1 + methyl radical ([CH3]),319
C-C,methyl radical ([CH3]) + C[CH]c1ccc2nc(C(C)C)[nH]c2c1,318

### OC1CN(Br)CCO1

bond,radicals formed,enthalpy of homolysis (kJ/mol)
O-H,[O]C1CN(Br)CCO1 + hydrogen atom ([H]),440
C-O,hydroxyl radical ([OH]) + BrN1C[CH]OCC1,416
C-H,OC1CN(Br)C[CH]O1 + hydrogen atom ([H]),405
C-H,O[C]1CN(Br)CCO1 + hydrogen atom ([H]),401
Br-N,OC1C[N]CCO1 + bromine atom ([Br]),203

### C=CC(=C)Cc1ccccc1

bond,radicals formed,enthalpy of homolysis (kJ/mol)
C-C,vinyl radical ([CH]=C) + C=[C]Cc1ccccc1,473
C-H,C=CC(=C)Cc1cc[c]cc1 + hydrogen atom ([H]),472
C-H,C=CC(=C)Cc1[c]cccc1 + hydrogen atom ([H]),472
C-H,[CH]=C(C=C)Cc1ccccc1 + hydrogen atom ([H]),471
C-H,C=CC(=C)Cc1c[c]ccc1 + hydrogen atom ([H]),471
C-H,[CH]=CC(=C)Cc1ccccc1 + hydrogen atom ([H]),464
C-H,C=[C]C(=C)Cc1ccccc1 + hydrogen atom ([H]),430
C-C,[CH2]C(=C)C=C + phenyl radical ([c]1ccccc1),383
C-H,C=CC(=C)[CH]c1ccccc1 + hydrogen atom ([H]),353
C-C,C=[C]C=C + benzyl radical ([CH2]c1ccccc1),334

### COc1ccc(CC(=O)C(=O)CC#N)cc1

bond,radicals formed,enthalpy of homolysis (kJ/mol)
C-H,COc1c[c]c(CC(=O)C(=O)CC#N)cc1 + hydrogen atom ([H]),473
C-H,COc1[c]cc(CC(=O)C(=O)CC#N)cc1 + hydrogen atom ([H]),472
C-C,[CH2]C(=O)C(=O)Cc1ccc(OC)cc1 + [C]#N,462
C-O,methoxy radical (C[O]) + N#CCC(=O)C(=O)Cc1cc[c]cc1,429
C-H,[CH2]Oc1ccc(CC(=O)C(=O)CC#N)cc1 + hydrogen atom ([H]),410
C-C,COc1cc[c]cc1 + [CH2]C(=O)C(=O)CC#N,406
C-H,COc1ccc(CC(=O)C(=O)[CH]C#N)cc1 + hydrogen atom ([H]),374
C-H,COc1ccc([CH]C(=O)C(=O)CC#N)cc1 + hydrogen atom ([H]),333
C-C,COc1ccc(C[C]=O)cc1 + N#CC[C]=O,318
C-C,COc1ccc(CC(=O)[C]=O)cc1 + [CH2]C#N,308
C-C,[CH2]c1ccc(OC)cc1 + N#CCC(=O)[C]=O,306
C-O,methyl radical ([CH3]) + N#CCC(=O)C(=O)Cc1ccc([O])cc1,276